**Computed geometry (gas phase, Å, at the energy minimum)**

20
C9H8O3
C -1.09 -1.39 0.33
C -2.59 -2.77 -0.58
C 0.94 0.02 0.02
C 2.20 3.42 -0.16
H -3.04 -0.59 -0.19
C -2.35 -1.42 -0.15
H 0.98 2.77 -1.83
H -3.48 -3.18 -1.01
O -0.51 -2.62 0.23
C 1.17 1.22 -0.44
C -1.44 -3.45 -0.33
O 2.69 2.96 1.01
H 3.19 3.69 1.39
C -0.24 -0.31 0.91
H 0.14 -0.63 1.88
O 2.41 4.54 -0.56
H -1.14 -4.47 -0.47
C 1.39 2.43 -0.89
H 1.61 -0.79 -0.24
H -0.85 0.57 1.06
SMILES: O=C(O)C=C=CCc1ccco1

14
C2H7BO3Si
C -0.69 0.70 0.73
Si 0.43 -0.06 -1.93
B 0.27 -0.30 1.48
O -1.71 0.06 -0.07
H -1.06 1.56 1.27
H 0.99 -1.24 -1.27
O 1.28 0.20 2.24
H 1.78 -0.50 2.67
H 1.51 0.86 -2.34
H -0.70 -1.82 0.83
O 0.06 -1.64 1.39
H -0.34 -0.47 -3.12
C -0.71 0.84 -0.75
H -1.11 1.80 -1.10
SMILES: OB(O)[C@@H]1O[C@@H]1[SiH3]

24
C7H11F2NO3
H 1.74 -0.35 -1.32
N 0.54 -0.40 0.03
O 4.53 0.58 -0.75
C -2.55 0.41 1.63
H 3.57 -0.02 1.49
H -1.26 -1.60 -1.31
C 3.43 0.12 -0.61
C 1.47 0.09 1.04
O 2.60 -0.03 -1.66
H -2.62 0.94 2.57
C -1.67 -0.71 -0.84
C 2.89 -0.36 0.72
H -2.99 -0.58 1.74
H -3.06 0.96 0.85
H 2.91 -1.45 0.71
C -1.79 0.35 -1.91
F -2.66 -0.07 -2.86
H 1.41 1.19 1.08
O -1.15 0.31 1.36
H -2.66 -0.94 -0.46
H 1.18 -0.27 2.03
C -0.71 -0.27 0.23
F -2.31 1.49 -1.37
H -0.85 0.60 -2.38
SMILES: CO/C(CC(F)F)=N\CCC(=O)O